Calculated conformers (isolated molecules, atoms numbered as in the SMILES, hydrogens last, machine-learned potential, ±0.1 kcal/mol)

NC(=O)[C@H]1C=CCC[C@H]1CCO

{"conformer": "1", "shape": "H13-N1-C2-O3 -4°; N1-C2-C4-C5 -28°; C8-C9-C10-C11 -166°; C9-C10-C11-O12 -60°; C10-C11-O12-H27 -36°; hydrogen bond O12-H···O3 1.88 Å", "delta_e_kcal_per_mol": 0.00}
{"conformer": "2", "shape": "H13-N1-C2-O3 -160°; N1-C2-C4-C5 134°; C8-C9-C10-C11 -161°; C9-C10-C11-O12 -69°; C10-C11-O12-H27 179°; hydrogen bond N1-H···O12 2.05 Å", "delta_e_kcal_per_mol": 2.87}
{"conformer": "3", "shape": "H13-N1-C2-O3 -7°; N1-C2-C4-C5 -33°; C8-C9-C10-C11 -174°; C9-C10-C11-O12 56°; C10-C11-O12-H27 67°", "delta_e_kcal_per_mol": 3.20}
{"conformer": "4", "shape": "H13-N1-C2-O3 -7°; N1-C2-C4-C5 -34°; C8-C9-C10-C11 -171°; C9-C10-C11-O12 -179°; C10-C11-O12-H27 73°", "delta_e_kcal_per_mol": 3.34}

C#CC[C@@H]1C=C[C@H](C(C)=O)C=C1

{"conformer": "1", "shape": "C2-C3-C4-C5 -61°; C6-C7-C8-C9 -53°", "delta_e_kcal_per_mol": 0.00}
{"conformer": "2", "shape": "C2-C3-C4-C5 63°; C6-C7-C8-C9 -85°", "delta_e_kcal_per_mol": 0.16}
{"conformer": "3", "shape": "C2-C3-C4-C5 63°; C6-C7-C8-C9 -62°", "delta_e_kcal_per_mol": 0.23}
{"conformer": "4", "shape": "C2-C3-C4-C5 -174°; C6-C7-C8-C9 -179°", "delta_e_kcal_per_mol": 0.84}
{"conformer": "5", "shape": "C2-C3-C4-C5 63°; C6-C7-C8-C9 28°", "delta_e_kcal_per_mol": 0.97}

C#CC[C@@H]1C=C[C@@H](C(C)=O)C=C1

{"conformer": "1", "shape": "C2-C3-C4-C5 -62°; C6-C7-C8-C9 46°", "delta_e_kcal_per_mol": 0.00}
{"conformer": "2", "shape": "C2-C3-C4-C5 63°; C6-C7-C8-C9 56°", "delta_e_kcal_per_mol": 0.84}
{"conformer": "3", "shape": "C2-C3-C4-C5 -62°; C6-C7-C8-C9 -50°", "delta_e_kcal_per_mol": 0.94}
{"conformer": "4", "shape": "C2-C3-C4-C5 -61°; C6-C7-C8-C9 -73°", "delta_e_kcal_per_mol": 1.25}
{"conformer": "5", "shape": "C2-C3-C4-C5 -174°; C6-C7-C8-C9 -73°", "delta_e_kcal_per_mol": 1.45}

CNc1[nH]cnc1N(C)C

{"conformer": "1", "shape": "C1-N2-C3-N4 77°; N6-C7-N8-C9 -67°", "delta_e_kcal_per_mol": 0.00}
{"conformer": "2", "shape": "C1-N2-C3-N4 -79°; N6-C7-N8-C9 -8°", "delta_e_kcal_per_mol": 2.36}

NCc1cc(N)on1

{"conformer": "1", "shape": "H9-N1-C2-C3 176°; N1-C2-C3-C4 -49°; C4-C5-N6-H14 27°", "delta_e_kcal_per_mol": 0.00}
{"conformer": "2", "shape": "H9-N1-C2-C3 -58°; N1-C2-C3-C4 -70°; C4-C5-N6-H14 -158°", "delta_e_kcal_per_mol": 0.14}

COC(=O)C(=O)C(=O)c1ccc(C#N)cc1

{"conformer": "1", "shape": "C1-O2-C3-O4 -1°; O2-C3-C5-O6 43°; C3-C5-C7-O8 47°; C5-C7-C9-C10 7°", "delta_e_kcal_per_mol": 0.00}
{"conformer": "2", "shape": "C1-O2-C3-O4 -1°; O2-C3-C5-O6 136°; C3-C5-C7-O8 -38°; C5-C7-C9-C10 -9°", "delta_e_kcal_per_mol": 0.63}
{"conformer": "3", "shape": "C1-O2-C3-O4 1°; O2-C3-C5-O6 -131°; C3-C5-C7-O8 33°; C5-C7-C9-C10 -170°", "delta_e_kcal_per_mol": 0.64}